# Bond lengths and angles of CC#CC/C=C/OC, computed (isolated molecules, atoms numbered as in the SMILES, hydrogens last)

bond   length (Å)
C1-C2  1.461
C2#C3  1.206
C3-C4  1.463
C4-C5  1.507
C5=C6  1.334
C6-O7  1.355
O7-C8  1.413

angle     value (degrees)
C1-C2-C3  179.6
C2-C3-C4  179.8
C3-C4-C5  114.7
C4-C5-C6  123.1
C5-C6-O7  127.5
C6-O7-C8  115.8